Computed binding of pairs of molecules (gas phase, best geometry found, against the relaxed molecules far apart, from a machine-learned potential, ±0.4 kJ/mol)

pair	interaction energy (kJ/mol)
C[C@@H](N)C(N)=O with 2-pyridone, O=c1cccc[nH]1	-72.8
O=CCCO with acetamide, CC(N)=O	-39.8
O=[N+]([O-])CCl with bromomethane, CBr	-23.7